Reaction enthalpies from bond strengths (computed, gas phase, 298.15 K, bond dissociation enthalpies in kcal/mol, from a machine-learned potential, ±0.5 kcal/mol)

O=C(O)CS(=O)(=O)NCCO + OO (hydrogen peroxide) -> O=C(O)O + O=S(=O)(CO)NCCO; broken C-C in O=C(O)CS(=O)(=O)NCCO 92.4, O-O in OO (hydrogen peroxide) 50.1; formed C-O in O=C(O)O 111.2, C-O in O=S(=O)(CO)NCCO 96.1; ΔH 142.5 - 207.3 = -64.8 kcal/mol

OOCCF + F (hydrogen fluoride) -> FF (fluorine) + CCOO; broken F-C in OOCCF 112.5, F-H in F (hydrogen fluoride) 136.3; formed F-F in FF (fluorine) 38.3, C-H in CCOO 102.5; ΔH 248.8 - 140.8 = 108.0 kcal/mol